Bond strengths (computed, gas phase, 298.15 K, from a machine-learned potential, ±2 kJ/mol)

**C#CCCC(C)P(=O)(O)O**

bond  radicals formed                               bond dissociation enthalpy (kJ/mol)
C-H   [C]#CCCC(C)P(=O)(O)O + [H] (hydrogen atom)    556
C-C   [C]#C + [CH2]CC(C)P(=O)(O)O                   525
O-P   C#CCCC(C)[P](=O)O + [OH] (hydroxyl radical)   505
O-H   C#CCCC(C)P([O])(=O)O + [H] (hydrogen atom)    480
C-H   C#CCCC([CH2])P(=O)(O)O + [H] (hydrogen atom)  424
C-H   C#CC[CH]C(C)P(=O)(O)O + [H] (hydrogen atom)   414
C-H   C#CCC[C](C)P(=O)(O)O + [H] (hydrogen atom)    406
C-P   C#CCC[CH]C + O=[P](O)O                        378
C-H   C#C[CH]CC(C)P(=O)(O)O + [H] (hydrogen atom)   373
C-C   C#CC[CH2] + C[CH]P(=O)(O)O                    370
C-C   C#CCC[CH]P(=O)(O)O + [CH3] (methyl radical)   369
C-C   C#C[CH2] + [CH2]C(C)P(=O)(O)O                 328

**CC(CN)CCl**

bond  radicals formed                       bond dissociation enthalpy (kJ/mol)
C-H   [CH2]C(CN)CCl + [H] (hydrogen atom)   428
N-H   CC(C[NH])CCl + [H] (hydrogen atom)    418
C-H   CC([CH]Cl)CN + [H] (hydrogen atom)    410
C-H   C[C](CN)CCl + [H] (hydrogen atom)     399
C-H   CC([CH]N)CCl + [H] (hydrogen atom)    390
C-C   C[CH]CN + [CH2]Cl                     371
C-C   [CH3] (methyl radical) + NC[CH]CCl    369
C-N   [CH2]C(C)CCl + [NH2] (amino radical)  362
C-Cl  [CH2]C(C)CN + [Cl] (chlorine atom)    359
C-C   C[CH]CCl + [CH2]N                     336

**CC(=O)NN1C=CNC=C1**

bond  radicals formed                              bond dissociation enthalpy (kJ/mol)
C-H   CC(=O)NN1C=[C]NC=C1 + [H] (hydrogen atom)    431
C-H   CC(=O)NN1[C]=CNC=C1 + [H] (hydrogen atom)    415
C-H   [CH2]C(=O)NN1C=CNC=C1 + [H] (hydrogen atom)  411
C-C   [CH3] (methyl radical) + O=[C]NN1C=CNC=C1    371
N-H   CC(=O)[N]N1C=CNC=C1 + [H] (hydrogen atom)    298
C-N   C[C]=O (acetyl radical) + [NH]N1C=CNC=C1     294
N-H   CC(=O)NN1C=C[N]C=C1 + [H] (hydrogen atom)    278
N-N   CC([NH])=O + C1=CNC=C[N]1                    156

**CC(=O)OC=CC(F)C=O**

bond  radicals formed                              bond dissociation enthalpy (kJ/mol)
C-H   CC(=O)OC=[C]C(F)C=O + [H] (hydrogen atom)    475
C-H   CC(=O)O[C]=CC(F)C=O + [H] (hydrogen atom)    470
C-O   CC([O])=O + [CH]=CC(F)C=O                    420
C-H   [CH2]C(=O)OC=CC(F)C=O + [H] (hydrogen atom)  411
C-C   [CH3] (methyl radical) + O=[C]OC=CC(F)C=O    398
C-C   [CH]=COC(C)=O + O=C[CH]F                     391
C-H   CC(=O)OC=CC(F)[C]=O + [H] (hydrogen atom)    374
C-F   CC(=O)OC=C[CH]C=O + [F] (fluorine atom)      370
C-O   C[C]=O (acetyl radical) + [O]C=CC(F)C=O      318
C-H   CC(=O)OC=C[C](F)C=O + [H] (hydrogen atom)    317
C-C   CC(=O)OC=C[CH]F + [CH]=O (formyl radical)    276

**CN(C)C=NC(=O)CCCl**

bond  radicals formed                              bond dissociation enthalpy (kJ/mol)
C-H   CN(C)[C]=NC(=O)CCCl + [H] (hydrogen atom)    432
C-N   C[N]C + [CH]=NC(=O)CCCl                      421
C-H   CN(C)C=NC(=O)C[CH]Cl + [H] (hydrogen atom)   410
C-H   CN(C)C=NC(=O)[CH]CCl + [H] (hydrogen atom)   393
C-H   [CH2]N(C)C=NC(=O)CCCl + [H] (hydrogen atom)  389
C-N   CN(C)C=[N] + O=[C]CCCl                       376
C-N   [CH3] (methyl radical) + C[N]C=NC(=O)CCCl    369
C-C   CN(C)C=N[C]=O + [CH2]CCl                     356
C-Cl  [CH2]CC(=O)N=CN(C)C + [Cl] (chlorine atom)   356
C-C   [CH2]C(=O)N=CN(C)C + [CH2]Cl                 353

**CCC1CCN1**

bond  radicals formed                       bond dissociation enthalpy (kJ/mol)
C-H   CCC1[CH]CN1 + [H] (hydrogen atom)     427
C-H   [CH2]CC1CCN1 + [H] (hydrogen atom)    425
C-H   C[CH]C1CCN1 + [H] (hydrogen atom)     412
N-H   CCC1CC[N]1 + [H] (hydrogen atom)      395
C-H   CCC1C[CH]N1 + [H] (hydrogen atom)     393
C-H   CC[C]1CCN1 + [H] (hydrogen atom)      391
C-C   [CH3] (methyl radical) + [CH2]C1CCN1  374
C-C   [CH2]C (ethyl radical) + [CH]1CCN1    364